**Calculated conformers (gas phase, atoms numbered as in the SMILES, hydrogens last, ±0.1 kcal/mol)**

**NCc1ccncc1Br**

| conformer | shape | ΔE (kcal/mol) |
| --- | --- | --- |
| 1 | H10-N1-C2-C3 62°; N1-C2-C3-C4 104° | 0.00 |
| 2 | H10-N1-C2-C3 -75°; N1-C2-C3-C4 -6° | 0.09 |
| 3 | H10-N1-C2-C3 61°; N1-C2-C3-C4 -1° | 0.52 |
| 4 | H10-N1-C2-C3 -178°; N1-C2-C3-C4 98° | 1.04 |
| 5 | H10-N1-C2-C3 -68°; N1-C2-C3-C4 102° | 1.85 |

16
NCc1ccncc1Br conformer 1, 0.00 kcal/mol
N 1.0516 -0.0484 2.3133
C 1.1675 -0.7377 1.0326
C 0.2420 -0.2329 -0.0458
C 0.7142 0.5664 -1.0850
C -0.1631 1.0533 -2.0444
N -1.4730 0.7969 -2.0426
C -1.9394 0.0294 -1.0580
C -1.1259 -0.4927 -0.0598
Br -1.9281 -1.5676 1.2743
H 0.1235 -0.1766 2.6952
H 1.1858 0.9465 2.1884
H 2.1943 -0.6377 0.6823
H 0.9846 -1.7979 1.2030
H 1.7679 0.8053 -1.1429
H 0.1987 1.6756 -2.8520
H -3.0004 -0.1819 -1.0585

16
NCc1ccncc1Br conformer 2, 0.09 kcal/mol
N -0.5392 -2.2758 -0.8065
C -0.0089 -1.5856 0.3614
C 0.0890 -0.0996 0.1420
C -0.1738 0.4892 -1.0914
C -0.0729 1.8669 -1.2328
N 0.2715 2.6936 -0.2430
C 0.5335 2.1398 0.9403
C 0.4529 0.7718 1.1654
Br 0.8665 0.1225 2.8924
H -1.5372 -2.1282 -0.8808
H -0.3993 -3.2710 -0.7085
H -0.5827 -1.7561 1.2780
H 0.9950 -1.9660 0.5589
H -0.4385 -0.1360 -1.9310
H -0.2754 2.3305 -2.1894
H 0.8196 2.8038 1.7451

16
NCc1ccncc1Br conformer 3, 0.52 kcal/mol
N -0.1291 0.0136 -2.6020
C -0.0455 0.8852 -1.4487
C 0.0012 0.2366 -0.0818
C -0.0435 -1.1415 0.1007
C 0.0062 -1.6762 1.3821
N 0.0968 -0.9386 2.4896
C 0.1397 0.3840 2.3303
C 0.0948 0.9943 1.0837
Br 0.1669 2.8815 1.0058
H -0.9651 -0.5531 -2.5795
H 0.6643 -0.6098 -2.6538
H 0.8390 1.5151 -1.5545
H -0.8942 1.5703 -1.4704
H -0.1165 -1.8007 -0.7527
H -0.0280 -2.7481 1.5261
H 0.2131 0.9874 3.2253

16
NCc1ccncc1Br conformer 4, 1.04 kcal/mol
N 1.1581 -1.9933 -0.7244
C 0.1641 -1.0609 -1.2599
C -0.0764 0.0450 -0.2729
C 0.5580 1.2787 -0.3972
C 0.3292 2.2747 0.5407
N -0.4812 2.1266 1.5921
C -1.0897 0.9503 1.7277
C -0.9143 -0.0960 0.8287
Br -1.8465 -1.7113 1.1514
H 1.3445 -2.7193 -1.4038
H 0.7821 -2.4561 0.0941
H 0.5664 -0.6288 -2.1749
H -0.7942 -1.5306 -1.5036
H 1.2300 1.4558 -1.2255
H 0.8158 3.2365 0.4482
H -1.7457 0.8286 2.5794

**CC(C)CC(=O)C(=O)CCc1ccccc1**

| conformer | shape | ΔE (kcal/mol) |
| --- | --- | --- |
| 1 | C1-C2-C4-C5 -55°; C2-C4-C5-O6 114°; C4-C5-C7-O8 -22°; C5-C7-C9-C10 -138°; C7-C9-C10-C11 64° | 0.00 |
| 2 | C1-C2-C4-C5 -168°; C2-C4-C5-O6 7°; C4-C5-C7-O8 -20°; C5-C7-C9-C10 -104°; C7-C9-C10-C11 56° | 0.23 |
| 3 | C1-C2-C4-C5 73°; C2-C4-C5-O6 -96°; C4-C5-C7-O8 23°; C5-C7-C9-C10 56°; C7-C9-C10-C11 46° | 0.53 |
| 4 | C1-C2-C4-C5 -169°; C2-C4-C5-O6 13°; C4-C5-C7-O8 -5°; C5-C7-C9-C10 -164°; C7-C9-C10-C11 72° | 1.02 |
| 5 | C1-C2-C4-C5 -168°; C2-C4-C5-O6 8°; C4-C5-C7-O8 0°; C5-C7-C9-C10 180°; C7-C9-C10-C11 180° | 1.23 |